Conformers, computed (isolated molecules, atoms numbered as in the SMILES, hydrogens last, machine-learned potential, ±0.4 kJ/mol)

NC(=O)[C@@H]1C[C@@H](S(N)(=O)=O)NCN1

conformer,shape,relative energy (kJ/mol)
1,H14-N1-C2-O3 -177°; N1-C2-C4-C5 150°; C5-C6-S7-N8 -68°; C6-S7-N8-H20 117°; C2 on C4 equatorial; S7 on C6 axial,0.00
2,H14-N1-C2-O3 1°; N1-C2-C4-C5 161°; C5-C6-S7-N8 -174°; C6-S7-N8-H20 -55°; C2 on C4 axial; S7 on C6 equatorial,0.43
3,H14-N1-C2-O3 -3°; N1-C2-C4-C5 154°; C5-C6-S7-N8 180°; C6-S7-N8-H20 -124°; C2 on C4 equatorial; S7 on C6 axial,3.56
4,H14-N1-C2-O3 -176°; N1-C2-C4-C5 149°; C5-C6-S7-N8 50°; C6-S7-N8-H20 -113°; C2 on C4 equatorial; S7 on C6 axial,8.74

NC(=O)[C@@H]1C[C@H](S(N)(=O)=O)NCN1

conformer,shape,relative energy (kJ/mol)
1,H14-N1-C2-O3 4°; N1-C2-C4-C5 98°; C5-C6-S7-N8 -59°; C6-S7-N8-H20 75°; C2 on C4 equatorial; S7 on C6 equatorial,0.00
2,H14-N1-C2-O3 172°; N1-C2-C4-C5 99°; C5-C6-S7-N8 -55°; C6-S7-N8-H20 -101°; C2 on C4 equatorial; S7 on C6 equatorial,1.69
3,H14-N1-C2-O3 1°; N1-C2-C4-C5 149°; C5-C6-S7-N8 68°; C6-S7-N8-H20 -120°; hydrogen bond N13-H···O9 2.14 Å,2.52
4,H14-N1-C2-O3 2°; N1-C2-C4-C5 112°; C5-C6-S7-N8 66°; C6-S7-N8-H20 -117°,4.13